# Boat cut from table salt, Na11Cl11, calculated

Root-mean-square spreads of the atoms along three axes (Å): as cut 3.9 × 3.3 × 1.1, relaxed 3.2 × 2.5 × 1.2

Energy released: 8.4 eV, ±2%


# Car cut from silicon, H80Si75, heated, 1.5 ps at each temperature

| temperature (K) | bonds left from before heating | pieces | outcome |
| --- | --- | --- | --- |
| 300 | 100% | 1 | holds its shape |
| 700 | 100% | 1 | bends but holds |
| 1100 | 100% | 1 | holds its shape |
| 1600 | 100% | 1 | holds its shape |
| 2200 | 100% | 1 | holds its shape |


# Fish cut from zinc sulfide, Zn12S12

Root-mean-square spreads of the atoms along three axes (Å): as cut 4.7 × 1.5 × 1.4, relaxed 2.6 × 2.1 × 1.5

Energy released: 20.7 eV, ±2%


# Horse cut from gold, Au60

Root-mean-square spreads of the atoms along three axes (Å): as cut 6.6 × 3.5 × 1.9, relaxed 3.5 × 2.6 × 2.4

Energy released: 31.1 eV, error not measured


# Snowman cut from silver chloride, Ag14Cl14

Root-mean-square spreads of the atoms along three axes (Å): as cut 4.6 × 1.8 × 1.6, relaxed 3.7 × 2.3 × 1.4

Energy released: 11.1 eV, ±2%


# Spider cut from zinc sulfide, Zn13S13

Root-mean-square spreads of the atoms along three axes (Å): as cut 4.7 × 2.4 × 1.4, relaxed 3.0 × 2.2 × 1.6

Energy released: 17.4 eV, ±2%